Conformers, computed (gas phase, atoms numbered as in the SMILES, hydrogens last, from a machine-learned potential, ±0.1 kcal/mol):

COc1ccc(-c2ccc(OC(F)(F)F)o2)cc1:

conformer  shape                                                                        ΔE (kcal/mol)
1          C1-O2-C3-C4 -180°; C5-C6-C7-C8 0°; C9-C10-O11-C12 0°; C10-O11-C12-F13 180°   0.00
2          C1-O2-C3-C4 -180°; C5-C6-C7-C8 180°; C9-C10-O11-C12 0°; C10-O11-C12-F13 61°  0.19
3          C1-O2-C3-C4 1°; C5-C6-C7-C8 12°; C9-C10-O11-C12 -7°; C10-O11-C12-F13 -179°   0.24
4          C1-O2-C3-C4 0°; C5-C6-C7-C8 -180°; C9-C10-O11-C12 179°; C10-O11-C12-F13 62°  1.36
5          C1-O2-C3-C4 0°; C5-C6-C7-C8 0°; C9-C10-O11-C12 179°; C10-O11-C12-F13 62°     1.57

C[C@@H](Sc1cc(C=O)cc(/C=N/O)c1)[C@@]1(Br)CCc2onnc21:

conformer  shape                                                                                            ΔE (kcal/mol)
1          C1-C2-S3-C4 66°; C2-S3-C4-C5 98°; C5-C6-C7-O8 0°; C9-C10-C11-N12 3°; C11-N12-O13-H32 180°        0.00
2          C1-C2-S3-C4 65°; C2-S3-C4-C5 -82°; C5-C6-C7-O8 -179°; C9-C10-C11-N12 175°; C11-N12-O13-H32 179°  0.37

C[C@@H](Sc1cc(C=O)cc(/C=N\O)c1)[C@]1(Br)CCc2onnc21:

conformer  shape                                                                                               ΔE (kcal/mol)
1          C1-C2-S3-C4 -97°; C2-S3-C4-C5 120°; C5-C6-C7-O8 -180°; C9-C10-C11-N12 -176°; C11-N12-O13-H32 -179°  0.00
2          C1-C2-S3-C4 -147°; C2-S3-C4-C5 -136°; C5-C6-C7-O8 0°; C9-C10-C11-N12 163°; C11-N12-O13-H32 -177°    0.04
3          C1-C2-S3-C4 -149°; C2-S3-C4-C5 56°; C5-C6-C7-O8 -179°; C9-C10-C11-N12 -175°; C11-N12-O13-H32 -180°  0.22

C=C[C@@H](O/C=C/CC#N)C(C)(C)C:

conformer  shape                                                                                        ΔE (kcal/mol)
1          C1-C2-C3-O4 120°; C2-C3-O4-C5 -72°; C3-O4-C5-C6 170°; C5-C6-C7-C8 0°; C2-C3-C10-C11 179°     0.00
2          C1-C2-C3-O4 135°; C2-C3-O4-C5 -77°; C3-O4-C5-C6 2°; C5-C6-C7-C8 119°; C2-C3-C10-C11 -179°    0.05
3          C1-C2-C3-O4 134°; C2-C3-O4-C5 -75°; C3-O4-C5-C6 -1°; C5-C6-C7-C8 -121°; C2-C3-C10-C11 -179°  0.12
4          C1-C2-C3-O4 124°; C2-C3-O4-C5 -69°; C3-O4-C5-C6 173°; C5-C6-C7-C8 120°; C2-C3-C10-C11 61°    0.76
5          C1-C2-C3-O4 123°; C2-C3-O4-C5 -72°; C3-O4-C5-C6 170°; C5-C6-C7-C8 -118°; C2-C3-C10-C11 -60°  0.79